# Calculated reaction thermochemistry (isolated molecules, 298.15 K, from a machine-learned potential, ±3 kJ/mol)

reaction: type | reaction enthalpy (kJ/mol) | ΔG (kJ/mol)
O=CC1COC(S)C1 + C#N ⇌ N#CC(O)C1COC(S)C1: addition of hydrogen cyanide to the carbonyl group | -58 | -11
O=CC1COC(S)C1 + O ⇌ OC(O)C1COC(S)C1: hydration of the carbonyl group | -31 | 19
O=CC1COC(c2ccccc2)C1 + ClCl ⇌ O=CC1COC(c2ccc(Cl)cc2)C1 + Cl: chlorination of the aromatic ring | -123 | -120
O=CC1COC(c2ccccc2)C1 + [H][H] ⇌ OCC1COC(c2ccccc2)C1: hydrogenation of the C=O bond | -75 | -35
O=NOC1CC(C(F)(F)F)CO1 + C ⇌ CC1COC(ON=O)C1 + FC(F)F: exchange of groups with methane | 33 | 25
O=NOC1CC(C(F)(F)F)CO1 + O ⇌ OC1CC(C(F)(F)F)CO1 + O=NO: hydrolysis of the nitrite | 10 | 6
O=NOC1CC(O)CO1 + O ⇌ OC1COC(O)C1 + O=NO: hydrolysis of the nitrite | 10 | 7
O=NOC1CC(O)CO1 ⇌ O=NOC1CC=CO1 + O: loss of water | 37 | -10